## Enthalpies of isomers, calculated (gas phase, 298.15 K)

### C12H18N2O3S (±0.3 kcal/mol)

isomer: enthalpy above the lowest of these (kcal/mol)
- O=S(=O)(Nc1cnoc1)[C@H]1CCC[C@@H]2CCC[C@@H]21: 1.7
- O=S(=O)(Nc1cnoc1)[C@H]1CCC[C@@H]2CCC[C@H]21: 3.0
- O=S(=O)(Nc1cnoc1)[C@H]1CCC[C@H]2CCC[C@@H]21: 0.0
- O=S(=O)(Nc1cnoc1)[C@H]1CCC[C@H]2CCC[C@H]21: 0.9

### C9H8N4O2S (±0.7 kcal/mol)

- O=[N+]([O-])c1cccc(CSc2ncn[nH]2)c1: 73.0
- O=S(=O)(Nc1ncncn1)c1ccccc1: 10.1
- C[C@H](c1ncncn1)c1sccc1[N+](=O)[O-]: 72.9
- O=C(Nc1nc(CO)cs1)c1ccncn1: 0.0
- COC(=O)c1csc(/N=N/c2cc[nH]n2)c1: 45.9

### C8H9N (±0.4 kcal/mol)

- C=NCc1ccccc1: 7.5
- C/N=C/c1ccccc1: 0.0

### C13H18N2O4Si (±0.3 kcal/mol)

- C[Si](C)(C)c1cnccc1OC(=O)[C@H]1CC[C@@H]1[N+](=O)[O-]: 0.0
- C[Si](C)(C)c1cnccc1OC(=O)[C@H]1CC[C@H]1[N+](=O)[O-]: 1.2

### C7H5NOS (±0.5 kcal/mol)

- C#Cc1nc(C(C)=O)cs1: 29.4
- c1coc(-c2cncs2)c1: 6.0
- C#Cc1csc(C(C)=O)n1: 28.6
- c1csc(-c2ccno2)c1: 24.3
- N#CSc1cccc(O)c1: 0.0

### C16H31N6OP (±0.3 kcal/mol)

- CNN(/C=N/[C@H]1[C@H](N(C)C)[C@@H](C(C)C)C[C@H]1P(C)C)c1ncon1: 0.0
- CNN(/C=N/[C@H]1[C@@H](N(C)C)[C@@H](C(C)C)C[C@@H]1P(C)C)c1ncon1: 0.6
- CNN(/C=N\[C@H]1[C@H](N(C)C)[C@H](C(C)C)C[C@@H]1P(C)C)c1ncon1: 9.6
- CNN(/C=N\[C@H]1[C@H](N(C)C)[C@H](C(C)C)C[C@H]1P(C)C)c1ncon1: 8.9